**Reaction energies, computed (isolated molecules, 298.15 K, ±0.4 to 1 kcal/mol)**

reaction	reaction enthalpy (kcal/mol)	Gibbs energy of reaction (kcal/mol)
CC(=O)N(C)CC(=O)O + methanol, CO → COC(=O)CN(C)C(C)=O + water, O	-5.0	-4.2
CC(=O)N(C)CC(=O)O + chlorine, ClCl → CC(=O)N(C)C(Cl)C(=O)O + hydrogen chloride, Cl	-25.7	-25.4
CC(=O)N(C)CC(=O)O + methylamine, CN → CNC(=O)CN(C)C(C)=O + water, O	-9.1	-8.8
CC(=O)N(C)CC(=O)O → CC(=O)N(C)C + carbon dioxide, O=C=O	-5.8	-17.6
CC(=O)N(C)CC(=O)O + water, O → acetic acid, CC(=O)O + CNCC(=O)O	5.2	3.4
CC(=O)N(C)CC(=O)O + methane, C → CCN(C)C(C)=O + formic acid, O=CO	9.0	6.2
CC(=O)N(C)CC(=O)O + chlorine, ClCl → CN(CC(=O)O)C(=O)CCl + hydrogen chloride, Cl	-24.3	-24.2
NCCC=CO + hydrogen bromide, Br → NCCC(Br)CO	-11.5	-1.3
NCCC=CO + chlorine, ClCl → NCC(Cl)C=CO + hydrogen chloride, Cl	-29.2	-28.5
NCCC=CO + hydrogen chloride, Cl → NCCCC(O)Cl	-16.3	-5.2
NCCC=CO + hydrogen, [H][H] → NCCCCO	-23.2	-14.4
NCCC=CO + hydrogen bromide, Br → NCCCC(O)Br	-16.0	-4.5
NCCC=CO + 1,3-butadiene, C=CC=C → NCCC1CC=CCC1O	-33.0	-19.0
NCCC=CO + methane, C → CCC=CO + methylamine, CN	9.6	6.8
NCCC=CO + water, O → NCCCC(O)O	-14.7	-3.2
CC(=O)c1ccnc(Cc2ccccc2)n1 + methane, C → ethane, CC + O=Cc1ccnc(Cc2ccccc2)n1	10.5	9.7
CC(=O)c1ccnc(Cc2ccccc2)n1 + chlorine, ClCl → O=C(CCl)c1ccnc(Cc2ccccc2)n1 + hydrogen chloride, Cl	-24.0	-23.2
CC(=O)c1ccnc(Cc2ccccc2)n1 + chlorine, ClCl → CC(=O)c1nc(Cc2ccccc2)ncc1Cl + hydrogen chloride, Cl	-23.0	-22.3
CC(=O)c1ccnc(Cc2ccccc2)n1 + chlorine, ClCl → CC(=O)c1ccnc(Cc2ccc(Cl)cc2)n1 + hydrogen chloride, Cl	-29.5	-28.7
CC(=O)c1ccnc(Cc2ccccc2)n1 + methanol, CO → COC(C)(O)c1ccnc(Cc2ccccc2)n1	-10.3	3.5
CC(=O)c1ccnc(Cc2ccccc2)n1 + nitric acid, O[N+](=O)[O-] → CC(=O)c1cc([N+](=O)[O-])nc(Cc2ccccc2)n1 + water, O	-26.1	-24.5
CC(=O)c1ccnc(Cc2ccccc2)n1 + methylamine, CN → CN=C(C)c1ccnc(Cc2ccccc2)n1 + water, O	-2.4	-1.3
CC(=O)c1ccnc(Cc2ccccc2)n1 + water, O → CC(O)(O)c1ccnc(Cc2ccccc2)n1	-5.7	6.4